Calculated conformers (isolated molecules, atoms numbered as in the SMILES, hydrogens last, ±0.4 kJ/mol)

O=S(=O)(c1cc2[nH]nc(CSc3cnn[nH]3)c2cn1)c1csnn1

conformer	shape	energy above the lowest (kJ/mol)
1	O1-S2-C4-C5 137°; N8-C9-C10-S11 92°; C9-C10-S11-C12 64°; C10-S11-C12-C13 86°; O1-S2-C20-C21 8°	0.0
2	O1-S2-C4-C5 8°; N8-C9-C10-S11 80°; C9-C10-S11-C12 -88°; C10-S11-C12-C13 -137°; O1-S2-C20-C21 -130°; hydrogen bond N16-H···N8 2.04 Å	2.5
3	O1-S2-C4-C5 -127°; N8-C9-C10-S11 -82°; C9-C10-S11-C12 87°; C10-S11-C12-C13 140°; O1-S2-C20-C21 1°; hydrogen bond N16-H···N8 2.04 Å	2.5
4	O1-S2-C4-C5 10°; N8-C9-C10-S11 111°; C9-C10-S11-C12 -46°; C10-S11-C12-C13 95°; O1-S2-C20-C21 -131°	2.8

CCOc1nc(CC)ncc1NC(C)=O

conformer	shape	energy above the lowest (kJ/mol)
1	C1-C2-O3-C4 180°; C2-O3-C4-N5 1°; N5-C6-C7-C8 74°; C10-C11-N12-C13 3°; C11-N12-C13-C14 177°	0.0
2	C1-C2-O3-C4 180°; C2-O3-C4-N5 0°; N5-C6-C7-C8 85°; C10-C11-N12-C13 0°; C11-N12-C13-C14 -179°	0.1
3	C1-C2-O3-C4 82°; C2-O3-C4-N5 2°; N5-C6-C7-C8 -83°; C10-C11-N12-C13 2°; C11-N12-C13-C14 177°	1.1
4	C1-C2-O3-C4 -81°; C2-O3-C4-N5 -2°; N5-C6-C7-C8 -75°; C10-C11-N12-C13 -3°; C11-N12-C13-C14 -178°	1.5

CC[C@@]1(Br)[C@@H](CN)CC[C@@H](C(=O)O)[C@@H]1C

conformer	shape	energy above the lowest (kJ/mol)
1	C1-C2-C3-Br4 -63°; C3-C5-C6-N7 69°; C5-C6-N7-H24 162°; C9-C10-C11-O12 89°; C10-C11-O13-H31 176°; C2 on C3 equatorial; Br4 on C3 axial; C6 on C5 axial; C11 on C10 equatorial; C15 on C14 equatorial	0.0
2	C1-C2-C3-Br4 162°; C3-C5-C6-N7 -89°; C5-C6-N7-H24 179°; C9-C10-C11-O12 80°; C10-C11-O13-H31 176°; C2 on C3 equatorial; Br4 on C3 axial; C6 on C5 axial; C11 on C10 equatorial; C15 on C14 equatorial	0.8
3	C1-C2-C3-Br4 63°; C3-C5-C6-N7 -162°; C5-C6-N7-H24 60°; C9-C10-C11-O12 5°; C10-C11-O13-H31 178°; C2 on C3 axial; Br4 on C3 equatorial; C6 on C5 equatorial; C11 on C10 axial; C15 on C14 axial	1.5
4	C1-C2-C3-Br4 34°; C3-C5-C6-N7 -170°; C5-C6-N7-H24 70°; C9-C10-C11-O12 81°; C10-C11-O13-H31 176°; C2 on C3 equatorial; Br4 on C3 axial; C6 on C5 axial; C11 on C10 equatorial; C15 on C14 equatorial	2.5
5	C1-C2-C3-Br4 162°; C3-C5-C6-N7 -96°; C5-C6-N7-H24 -173°; C9-C10-C11-O12 83°; C10-C11-O13-H31 176°; C2 on C3 equatorial; Br4 on C3 axial; C6 on C5 axial; C11 on C10 equatorial; C15 on C14 equatorial	4.7

CC[C@@]1(Br)[C@@H](CN)CC[C@@H](C(=O)O)[C@H]1C

conformer	shape	energy above the lowest (kJ/mol)
1	C1-C2-C3-Br4 -65°; C3-C5-C6-N7 -160°; C5-C6-N7-H24 71°; C9-C10-C11-O12 4°; C10-C11-O13-H31 179°; C2 on C3 equatorial; Br4 on C3 axial; C6 on C5 axial; C11 on C10 equatorial; C15 on C14 axial	0.0
2	C1-C2-C3-Br4 -65°; C3-C5-C6-N7 -159°; C5-C6-N7-H24 70°; C9-C10-C11-O12 155°; C10-C11-O13-H31 -176°; C2 on C3 equatorial; Br4 on C3 axial; C6 on C5 axial; C11 on C10 equatorial; C15 on C14 axial	3.9
3	C1-C2-C3-Br4 65°; C3-C5-C6-N7 -101°; C5-C6-N7-H24 68°; C9-C10-C11-O12 6°; C10-C11-O13-H31 180°; C2 on C3 equatorial; Br4 on C3 axial; C6 on C5 axial; C11 on C10 equatorial; C15 on C14 axial	7.6
4	C1-C2-C3-Br4 67°; C3-C5-C6-N7 -161°; C5-C6-N7-H24 73°; C9-C10-C11-O12 28°; C10-C11-O13-H31 179°; C2 on C3 axial; Br4 on C3 equatorial; C6 on C5 equatorial; C11 on C10 axial; C15 on C14 equatorial	8.1
5	C1-C2-C3-Br4 67°; C3-C5-C6-N7 -161°; C5-C6-N7-H24 60°; C9-C10-C11-O12 22°; C10-C11-O13-H31 179°; C2 on C3 axial; Br4 on C3 equatorial; C6 on C5 equatorial; C11 on C10 axial; C15 on C14 equatorial	11.0